## Electron affinities of radicals, computed (isolated molecules, 298.15 K, from a machine-learned potential, ±0.5 kcal/mol)

radical,anion,electron affinity (kcal/mol)
C#Cc1ccc(C([CH2])=O)cn1,C#Cc1ccc(C([CH2-])=O)cn1,55.9
[C]#Cc1ccc(C(C)C)cn1,[C-]#Cc1ccc(C(C)C)cn1,75.8
[C]#Cc1ccc(C(C)=O)cn1,[C-]#Cc1ccc(C(C)=O)cn1,86.0